# Bond dissociation enthalpies, computed (isolated molecules, 298.15 K, some bonds left out, ±0.02 eV)

## CSc1nc(Cl)cs1

| bond | radicals formed | bond dissociation enthalpy (eV) |
| --- | --- | --- |
| C-H | CSc1nc(Cl)[c]s1 + hydrogen atom ([H]) | 5.209 |
| C-Cl | CSc1n[c]cs1 + chlorine atom ([Cl]) | 4.202 |
| C-H | [CH2]Sc1nc(Cl)cs1 + hydrogen atom ([H]) | 4.151 |
| C-S | C[S] + Clc1cs[c]n1 | 3.821 |
| C-S | methyl radical ([CH3]) + [S]c1nc(Cl)cs1 | 2.951 |

## CSc1nc(N)cs1

| bond | radicals formed | bond dissociation enthalpy (eV) |
| --- | --- | --- |
| C-H | CSc1nc(N)[c]s1 + hydrogen atom ([H]) | 4.831 |
| C-N | CSc1n[c]cs1 + amino radical ([NH2]) | 4.629 |
| C-H | [CH2]Sc1nc(N)cs1 + hydrogen atom ([H]) | 4.127 |
| C-S | C[S] + Nc1cs[c]n1 | 3.783 |
| N-H | CSc1nc([NH])cs1 + hydrogen atom ([H]) | 3.764 |
| C-S | methyl radical ([CH3]) + Nc1csc([S])n1 | 2.747 |

## CSc1nc(S)cs1

| bond | radicals formed | bond dissociation enthalpy (eV) |
| --- | --- | --- |
| C-H | CSc1nc(S)[c]s1 + hydrogen atom ([H]) | 5.179 |
| C-H | [CH2]Sc1nc(S)cs1 + hydrogen atom ([H]) | 4.142 |
| C-S | CSc1n[c]cs1 + sulfanyl radical ([SH]) | 3.872 |
| S-H | CSc1nc([S])cs1 + hydrogen atom ([H]) | 3.406 |
| C-S | methyl radical ([CH3]) + [S]c1nc(S)cs1 | 2.881 |

## Cc1csc(C(=O)O)n1

| bond | radicals formed | bond dissociation enthalpy (eV) |
| --- | --- | --- |
| C-H | Cc1[c]sc(C(=O)O)n1 + hydrogen atom ([H]) | 5.147 |
| O-H | Cc1csc(C([O])=O)n1 + hydrogen atom ([H]) | 4.881 |
| C-O | Cc1csc([C]=O)n1 + hydroxyl radical ([OH]) | 4.786 |
| C-C | methyl radical ([CH3]) + O=C(O)c1n[c]cs1 | 4.694 |
| C-C | Cc1cs[c]n1 + O=[C]O | 4.526 |
| C-H | [CH2]c1csc(C(=O)O)n1 + hydrogen atom ([H]) | 3.973 |

## Cc1csc(C)n1

| bond | radicals formed | bond dissociation enthalpy (eV) |
| --- | --- | --- |
| C-H | Cc1[c]sc(C)n1 + hydrogen atom ([H]) | 5.126 |
| C-C | methyl radical ([CH3]) + Cc1n[c]cs1 | 4.631 |
| C-C | Cc1cs[c]n1 + methyl radical ([CH3]) | 4.515 |
| C-H | [CH2]c1csc(C)n1 + hydrogen atom ([H]) | 3.911 |
| C-H | [CH2]c1nc(C)cs1 + hydrogen atom ([H]) | 3.845 |

## Cc1csc(CO)n1

| bond | radicals formed | bond dissociation enthalpy (eV) |
| --- | --- | --- |
| C-H | Cc1[c]sc(CO)n1 + hydrogen atom ([H]) | 5.141 |
| C-C | methyl radical ([CH3]) + OCc1n[c]cs1 | 4.667 |
| O-H | Cc1csc(C[O])n1 + hydrogen atom ([H]) | 4.601 |
| C-C | Cc1cs[c]n1 + [CH2]O | 4.350 |
| C-H | [CH2]c1csc(CO)n1 + hydrogen atom ([H]) | 3.919 |
| C-O | [CH2]c1nc(C)cs1 + hydroxyl radical ([OH]) | 3.499 |
| C-H | Cc1csc([CH]O)n1 + hydrogen atom ([H]) | 3.430 |

## Cc1csc(F)n1

| bond | radicals formed | bond dissociation enthalpy (eV) |
| --- | --- | --- |
| C-F | Cc1cs[c]n1 + fluorine atom ([F]) | 5.335 |
| C-H | Cc1[c]sc(F)n1 + hydrogen atom ([H]) | 5.143 |
| C-C | methyl radical ([CH3]) + Fc1n[c]cs1 | 4.677 |
| C-H | [CH2]c1csc(F)n1 + hydrogen atom ([H]) | 3.905 |

## Cc1csc(N(C)C)n1

| bond | radicals formed | bond dissociation enthalpy (eV) |
| --- | --- | --- |
| C-H | Cc1[c]sc(N(C)C)n1 + hydrogen atom ([H]) | 5.137 |
| C-C | methyl radical ([CH3]) + CN(C)c1n[c]cs1 | 4.612 |
| C-N | Cc1cs[c]n1 + C[N]C | 4.303 |
| C-H | [CH2]N(C)c1nc(C)cs1 + hydrogen atom ([H]) | 3.953 |
| C-H | [CH2]c1csc(N(C)C)n1 + hydrogen atom ([H]) | 3.876 |
| C-N | C[N]c1nc(C)cs1 + methyl radical ([CH3]) | 2.997 |